Calculated reaction enthalpies from bond strengths (isolated molecules, 298.15 K, bond dissociation enthalpies in kJ/mol, machine-learned potential, ±2 kJ/mol)

C=CCC(=O)CC(=O)O + water, O → C=CCC(=O)O + acetic acid, CC(=O)O: ΔH -45.9 kJ/mol
  broken: C-C in C=CCC(=O)CC(=O)O 326.9, O-H in water, O 496.4
  formed: C-O in C=CCC(=O)O 456.6, C-H in acetic acid, CC(=O)O 412.6

O=C(O)CC(=O)CC(=O)O + chloromethane, CCl → methane, C + O=C(O)CC(=O)C(Cl)C(=O)O: ΔH 10.0 kJ/mol
  broken: H-C in O=C(O)CC(=O)CC(=O)O 387.2, C-Cl in chloromethane, CCl 349.7
  formed: H-C in methane, C 438.0, C-Cl in O=C(O)CC(=O)C(Cl)C(=O)O 288.9

C#CCC(=O)CCC=O + methane, C → (2-oxopropyl)acetylene, C#CCC(C)=O + propanal, CCC=O: ΔH 16.9 kJ/mol
  broken: C-C in C#CCC(=O)CCC=O 363.5, C-H in methane, C 438.0
  formed: C-C in (2-oxopropyl)acetylene, C#CCC(C)=O 359.2, C-H in propanal, CCC=O 425.4

C=C(C)C(=O)CCC(=O)C(=O)O + hydrogen bromide, Br → C=C(C)Br + O=CCCC(=O)C(=O)O: ΔH 54.9 kJ/mol
  broken: C-C in C=C(C)C(=O)CCC(=O)C(=O)O 399.7, Br-H in hydrogen bromide, Br 364.7
  formed: C-Br in C=C(C)Br 330.6, C-H in O=CCCC(=O)C(=O)O 378.9